Electron affinities of radicals, calculated (isolated molecules, 298.15 K, ±0.02 eV)

| radical | anion | electron affinity (eV) |
| --- | --- | --- |
| COC(=O)[C]1COCNC1C#N | COC(=O)[C-]1COCNC1C#N | 2.489 |
| COC(=O)C1COC[N]C1C#N | COC(=O)C1COC[N-]C1C#N | 2.252 |
| COC(=O)C1COCN[C]1C#N | COC(=O)C1COCN[C-]1C#N | 1.571 |
| N#C[C]1CC(B(O)O)N1 | N#C[C-]1CC(B(O)O)N1 | 1.195 |
| N#CC1CC(B([O])O)N1 | N#CC1CC(B([O-])O)N1 | 3.593 |
| Cc1ccc(C2[N]C(=O)C2Br)cc1 | Cc1ccc(C2[N-]C(=O)C2Br)cc1 | 3.460 |
| Cc1ccc(C2NC(=O)[C]2Br)cc1 | Cc1ccc(C2NC(=O)[C-]2Br)cc1 | 2.217 |